Calculated tautomeric equilibria (gas phase, 298.15 K, machine-learned potential, ±2 kJ/mol)

tautomer A: tautomer B; ΔH (A to B) (kJ/mol); ΔG (A to B) (kJ/mol); B at equilibrium (%)
- ON=C(CC1CO1)c1ccncc1: O=NC(CC1CO1)=C1C=CNC=C1; 93.7; 93.3; <1
- ON=C(CC1CO1)c1ccncc1: O=NC(CC1CO1)c1ccncc1; 79.1; 75.8; <1
- ON=C(CCl)CCCl: O=NC(CCl)CCCl; 72.1; 71.9; <1
- ON=C(COC(F)(F)F)B(O)O: O=NC(COC(F)(F)F)B(O)O; 65.9; 64.5; <1
- ON=C(Cc1ccc(F)cc1)B(O)O: O=NC(Cc1ccc(F)cc1)B(O)O; 84.5; 81.3; <1